Computed conformers (gas phase, atoms numbered as in the SMILES, hydrogens last, from a machine-learned potential, ±0.1 kcal/mol):

CC(=O)NC1=C[C@H]1[S@@](C)=O

conformer,shape,ΔE (kcal/mol)
1,C1-C2-N4-C5 -169°; C2-N4-C5-C6 1°; C6-C7-S8-C9 -27°,0.00
2,C1-C2-N4-C5 -2°; C2-N4-C5-C6 172°; C6-C7-S8-C9 35°,0.84
3,C1-C2-N4-C5 -180°; C2-N4-C5-C6 -177°; C6-C7-S8-C9 171°,1.82
4,C1-C2-N4-C5 0°; C2-N4-C5-C6 -2°; C6-C7-S8-C9 159°,1.95
5,C1-C2-N4-C5 177°; C2-N4-C5-C6 -1°; C6-C7-S8-C9 152°,3.17

N#C[C@H]1C(=O)N[C@H]1c1cccs1

conformer,shape,ΔE (kcal/mol)
1,N6-C7-C8-C9 -158°,0.00
2,N6-C7-C8-C9 22°,0.16